Bonds broken and formed (computed, isolated molecules, 298.15 K, bond dissociation enthalpies in kcal/mol, ±0.6 kcal/mol)

CC(=O)C1C=CC2=CC=CC21 + OO -> CO + O=C(O)C1C=CC2=CC=CC21: ΔH -65.8 kcal/mol
  broken: C-C in CC(=O)C1C=CC2=CC=CC21 85.0, O-O in OO 50.1
  formed: C-O in CO 91.8, C-O in O=C(O)C1C=CC2=CC=CC21 109.1

CC(C)(C)C1C=CC2=CC=CC21 + Cl -> CCl + CC(C)C1C=CC2=CC=CC21: ΔH 9.4 kcal/mol
  broken: C-C in CC(C)(C)C1C=CC2=CC=CC21 86.6, Cl-H in Cl 103.0
  formed: C-Cl in CCl 83.6, C-H in CC(C)C1C=CC2=CC=CC21 96.6

ClC1C=CC2=CC=CC21 + CCl -> CC1C=CC2=CC=CC21 + ClCl: ΔH 20.7 kcal/mol
  broken: C-Cl in ClC1C=CC2=CC=CC21 65.4, C-Cl in CCl 83.6
  formed: C-C in CC1C=CC2=CC=CC21 70.5, Cl-Cl in ClCl 57.8